Calculated isomers (gas phase, 298.15 K, from a machine-learned potential, ±0.3 kcal/mol)

C4H10N2:

| isomer | enthalpy above the lowest of these (kcal/mol) |
| --- | --- |
| CCC(=N)CN | 0.0 |
| CC(=N)N(C)C | 1.4 |
| CN(C)CC=N | 16.3 |
| CCC/N=N/C | 23.3 |

C18H35N3O3:

| isomer | enthalpy above the lowest of these (kcal/mol) |
| --- | --- |
| CC[C@H](N)[C@H]1C[C@@H](CCN2CCCC[C@@H](OC)C2)N[C@H]1C(=O)CO | 0.0 |
| CC[C@H](N)[C@H]1C[C@H](CCN2CCCC[C@@H](OC)C2)N[C@@H]1C(=O)CO | 0.4 |
| CC[C@H](N)[C@H]1C[C@@H](CCN2CCCC[C@H](OC)C2)N[C@H]1C(=O)CO | 1.3 |
| CC[C@H](N)[C@H]1C[C@H](CCN2CCCC[C@H](OC)C2)N[C@@H]1C(=O)CO | 1.9 |